**Calculated proton affinities (isolated molecules, 298.15 K, machine-learned potential, ±2 kJ/mol)**

NC(=O)CC(N)CCl

ion formed: atom; proton affinity (kJ/mol)
NC(=O)CC([NH3+])CCl: N; 953.1

COCCC(Cl)[Si](C)(C)C

C[OH+]CCC(Cl)[Si](C)(C)C: O; 855.8

CC(=O)Nc1ccc(Br)nc1

CC(=O)Nc1ccc(Br)[nH+]c1: N; 926.2
CC(=[OH+])Nc1ccc(Br)nc1: O; 854.9